**Isomers (calculated, gas phase, 298.15 K, ±0.2 kcal/mol)**

C8H14N2O:

isomer: ΔH relative to the lowest isomer listed (kcal/mol)
CN(C)[C@@H]1CCC[C@@H](C#N)O1: 0.0
CN(C)[C@@H]1CCC[C@H](C#N)O1: 0.8

C15H27NO3S2:

C[C@@H]1C[C@@H]2SCNC[C@@H]2C[C@H](S(=O)(=O)C2CCC2)[C@H]1CO: 2.3
C[C@@H]1C[C@H]2SCNC[C@@H]2C[C@@H](S(=O)(=O)C2CCC2)[C@@H]1CO: 4.7
C[C@@H]1C[C@@H]2SCNC[C@@H]2C[C@@H](S(=O)(=O)C2CCC2)[C@H]1CO: 0.7
C[C@@H]1C[C@H]2SCNC[C@@H]2C[C@@H](S(=O)(=O)C2CCC2)[C@H]1CO: 0.0

C7H10O2S:

C=C/C=C(/S)C(=O)COC: 4.9
C=C/C=C(\S)C(=O)COC: 0.0